# Conformers of C[C@@H](C(=O)Nc1ccccn1)C(=O)[C@H](C(=O)c1ncns1)[N+](=O)[O-], calculated (isolated molecules, atoms numbered as in the SMILES, hydrogens last, ±0.4 kJ/mol)

| conformer | shape | ΔE (kJ/mol) |
| --- | --- | --- |
| 1 | C1-C2-C3-O4 -165°; C2-C3-N5-C6 179°; C3-N5-C6-C7 -1°; C1-C2-C12-O13 -15°; C2-C12-C14-C15 -71° | 0.00 |
| 2 | C1-C2-C3-O4 169°; C2-C3-N5-C6 -178°; C3-N5-C6-C7 0°; C1-C2-C12-O13 63°; C2-C12-C14-C15 -180° | 6.76 |
| 3 | C1-C2-C3-O4 73°; C2-C3-N5-C6 176°; C3-N5-C6-C7 -1°; C1-C2-C12-O13 72°; C2-C12-C14-C15 -163° | 6.88 |
| 4 | C1-C2-C3-O4 -107°; C2-C3-N5-C6 -177°; C3-N5-C6-C7 -3°; C1-C2-C12-O13 -42°; C2-C12-C14-C15 67°; hydrogen bond N5-H···O13 2.27 Å | 7.14 |
| 5 | C1-C2-C3-O4 102°; C2-C3-N5-C6 -10°; C3-N5-C6-C7 -174°; C1-C2-C12-O13 -9°; C2-C12-C14-C15 41° | 14.57 |